**Bond lengths and angles, computed (isolated molecules, atoms numbered as in the SMILES, hydrogens last)**

**CSc1ccncc1OC(F)(F)F**

bond: length (Å)
C1-S2: 1.807
S2-C3: 1.761
C3:C4: 1.394
C4:C5: 1.389
C5:N6: 1.334
N6:C7: 1.333
C7:C8: 1.387
C8-O9: 1.393
O9-C10: 1.353
C10-F11: 1.327
C10-F12: 1.334
C10-F13: 1.319
C8:C3: 1.393

angle: value (degrees)
C1-S2-C3: 101.4
S2-C3-C4: 120.0
S2-C3-C8: 123.8
C4-C3-C8: 116.1
C3-C4-C5: 119.5
C4-C5-N6: 123.8
C5-N6-C7: 117.0
N6-C7-C8: 122.9
C7-C8-O9: 119.7
C7-C8-C3: 120.5
O9-C8-C3: 119.7
C8-O9-C10: 116.3
O9-C10-F11: 112.6
O9-C10-F12: 112.2

**CSc1ccnnc1NCCn1ncnn1**

bond: length (Å)
C1-S2: 1.811
S2-C3: 1.767
C3:C4: 1.372
C4:C5: 1.399
C5:N6: 1.323
N6:N7: 1.334
N7:C8: 1.334
C8-N9: 1.369
N9-C10: 1.445
C10-C11: 1.528
C11-N12: 1.451
N12:N13: 1.324
N13:C14: 1.327
C14:N15: 1.346
N15:N16: 1.314
C8:C3: 1.418
N16:N12: 1.319

angle: value (degrees)
C1-S2-C3: 99.5
S2-C3-C4: 122.9
S2-C3-C8: 121.0
C4-C3-C8: 116.1
C3-C4-C5: 118.2
C4-C5-N6: 123.1
C5-N6-N7: 119.5
N6-N7-C8: 120.3
N7-C8-N9: 116.8
N7-C8-C3: 122.6
N9-C8-C3: 120.6
C8-N9-C10: 120.5
N9-C10-C11: 112.6
C10-C11-N12: 110.0

**CSc1ccnnc1O[C@]1(NC(C)=O)C[C@@H](CO)CS[C@H]1C#N**

bond: length (Å)
C1-S2: 1.797
S2-C3: 1.738
C3:C4: 1.375
C4:C5: 1.402
C5:N6: 1.318
N6:N7: 1.348
N7:C8: 1.313
C8-O9: 1.343
O9-C10: 1.439
C10-N11: 1.434
N11-C12: 1.377
C12-C13: 1.507
C12=O14: 1.215
C10-C15: 1.528
C15-C16: 1.525
C16-C17: 1.517
C17-O18: 1.419
C16-C19: 1.523
C19-S20: 1.802
S20-C21: 1.809
C21-C22: 1.463
C22#N23: 1.157
C8:C3: 1.421
C21-C10: 1.547

angle: value (degrees)
C1-S2-C3: 100.6
S2-C3-C4: 127.7
S2-C3-C8: 117.4
C4-C3-C8: 114.9
C3-C4-C5: 117.9
C4-C5-N6: 124.3
C5-N6-N7: 118.3
N6-N7-C8: 120.0
N7-C8-O9: 121.3
N7-C8-C3: 124.5
O9-C8-C3: 114.2
C8-O9-C10: 121.2
O9-C10-N11: 112.3
O9-C10-C15: 111.7

**CSc1ccnnn1**

bond: length (Å)
C1-S2: 1.798
S2-C3: 1.741
C3:C4: 1.395
C4:C5: 1.370
C5:N6: 1.346
N6:N7: 1.310
N7:N8: 1.331
N8:C3: 1.335

angle: value (degrees)
C1-S2-C3: 101.0
S2-C3-C4: 119.7
S2-C3-N8: 119.1
C4-C3-N8: 121.3
C3-C4-C5: 115.1
C4-C5-N6: 122.6
C5-N6-N7: 119.2
N6-N7-N8: 121.9
N7-N8-C3: 119.9

**CSc1ccoc1N(CC1CCCCCC1)C(=O)C1CCCCC1**

bond: length (Å)
C1-S2: 1.807
S2-C3: 1.745
C3:C4: 1.438
C4:C5: 1.352
C5:O6: 1.360
O6:C7: 1.368
C7-N8: 1.388
N8-C9: 1.476
C9-C10: 1.531
C10-C11: 1.529
C11-C12: 1.531
C12-C13: 1.529
C13-C14: 1.525
C14-C15: 1.528
C15-C16: 1.532
N8-C17: 1.388
C17=O18: 1.216
C17-C19: 1.513
C19-C20: 1.531
C20-C21: 1.525
C21-C22: 1.525
C22-C23: 1.525
C23-C24: 1.524
C7:C3: 1.363
C16-C10: 1.536
C24-C19: 1.533

angle: value (degrees)
C1-S2-C3: 99.8
S2-C3-C4: 128.1
S2-C3-C7: 125.6
C4-C3-C7: 106.1
C3-C4-C5: 106.1
C4-C5-O6: 110.9
C5-O6-C7: 106.8
O6-C7-N8: 116.3
O6-C7-C3: 110.1
N8-C7-C3: 133.6
C7-N8-C9: 117.2
C7-N8-C17: 122.6
C9-N8-C17: 118.1
N8-C9-C10: 115.7